Computed conformers (isolated molecules, atoms numbered as in the SMILES, hydrogens last, ±0.1 kcal/mol)

C[C@@]12NCCCC[C@H]1CS[C@@]2(O)C(F)(F)F

{"conformer": "1", "shape": "S10-C11-O12-H32 -143°; S10-C11-C13-F14 -66°; hydrogen bond O12-H···N3 1.92 Å", "delta_e_kcal_per_mol": 0.00}
{"conformer": "2", "shape": "S10-C11-O12-H32 -140°; S10-C11-C13-F14 177°; hydrogen bond O12-H···N3 1.88 Å", "delta_e_kcal_per_mol": 1.27}
{"conformer": "3", "shape": "S10-C11-O12-H32 -131°; S10-C11-C13-F14 -65°; hydrogen bond O12-H···N3 1.98 Å", "delta_e_kcal_per_mol": 2.87}
{"conformer": "4", "shape": "S10-C11-O12-H32 44°; S10-C11-C13-F14 -67°", "delta_e_kcal_per_mol": 3.74}
{"conformer": "5", "shape": "S10-C11-O12-H32 39°; S10-C11-C13-F14 53°", "delta_e_kcal_per_mol": 4.93}

C[C@@]12OC[C@@H]1SCC[C@H]2F

{"conformer": "1", "shape": "C1 on C2 axial; O3 on C2 axial; C4 on C5 axial; F10 on C9 equatorial", "delta_e_kcal_per_mol": 0.00}
{"conformer": "2", "shape": "differs in other angles", "delta_e_kcal_per_mol": 1.23}
{"conformer": "3", "shape": "differs in other angles", "delta_e_kcal_per_mol": 2.03}

C[C@@]12OC[C@H]1SCC[C@@H]2F

{"conformer": "1", "shape": "C1 on C2 axial; O3 on C2 equatorial; C4 on C5 equatorial; F10 on C9 axial", "delta_e_kcal_per_mol": 0.00}
{"conformer": "2", "shape": "differs in other angles", "delta_e_kcal_per_mol": 4.24}

C[C@@]12OC[C@H]1SCC[C@H]2F

{"conformer": "1", "shape": "C1 on C2 axial; O3 on C2 equatorial; C4 on C5 equatorial; F10 on C9 equatorial", "delta_e_kcal_per_mol": 0.00}
{"conformer": "2", "shape": "differs in other angles", "delta_e_kcal_per_mol": 2.67}

C[C@@]12OCCCC[C@@H]1CCC[C@@H]1CCCCN[C@@H]12

{"conformer": "1", "shape": "differs in other angles", "delta_e_kcal_per_mol": 0.00}
{"conformer": "2", "shape": "hydrogen bond N17-H···O3 2.05 Å", "delta_e_kcal_per_mol": 1.28}
{"conformer": "3", "shape": "differs in other angles", "delta_e_kcal_per_mol": 3.83}
{"conformer": "4", "shape": "hydrogen bond N17-H···O3 2.00 Å", "delta_e_kcal_per_mol": 4.60}
{"conformer": "5", "shape": "differs in other angles", "delta_e_kcal_per_mol": 4.76}

C[C@@]12OCCCC[C@@H]1CCC[C@@H]1CCCCN[C@H]12

{"conformer": "1", "shape": "differs in other angles", "delta_e_kcal_per_mol": 0.00}
{"conformer": "2", "shape": "hydrogen bond N17-H···O3 2.13 Å", "delta_e_kcal_per_mol": 1.31}
{"conformer": "3", "shape": "hydrogen bond N17-H···O3 2.00 Å", "delta_e_kcal_per_mol": 5.16}
{"conformer": "4", "shape": "hydrogen bond N17-H···O3 1.97 Å", "delta_e_kcal_per_mol": 5.34}
{"conformer": "5", "shape": "differs in other angles", "delta_e_kcal_per_mol": 6.06}